Conformers, computed (gas phase, atoms numbered as in the SMILES, hydrogens last, from a machine-learned potential, ±0.1 kcal/mol):

**Nc1nccc(O)n1**

conformer: shape, energy above the lowest (kcal/mol)
- 1: H9-N1-C2-N3 16°; C5-C6-O7-H13 180°, 0.00
- 2: H9-N1-C2-N3 165°; C5-C6-O7-H13 0°, 4.27

**CS(=O)(=O)[C@@H]1C(=O)NC(=O)[C@@H]1C(=O)O**

- 1: C1-S2-C5-C6 28°; C9-C11-C12-O13 -67°; C11-C12-O14-H21 -179°, 0.00
- 2: C1-S2-C5-C6 -72°; C9-C11-C12-O13 136°; C11-C12-O14-H21 -176°, 2.04
- 3: C1-S2-C5-C6 25°; C9-C11-C12-O13 111°; C11-C12-O14-H21 178°, 2.87

**CS(=O)(=O)[C@@H]1C(=O)NC(=O)[C@H]1C(=O)O**

- 1: C1-S2-C5-C6 -70°; C9-C11-C12-O13 135°; C11-C12-O14-H21 11°; hydrogen bond O14-H···O10 1.96 Å, 0.00
- 2: C1-S2-C5-C6 -67°; C9-C11-C12-O13 97°; C11-C12-O14-H21 177°, 0.08
- 3: C1-S2-C5-C6 -66°; C9-C11-C12-O13 -111°; C11-C12-O14-H21 -178°, 2.09
- 4: C1-S2-C5-C6 -177°; C9-C11-C12-O13 145°; C11-C12-O14-H21 10°; hydrogen bond O14-H···O10 1.86 Å, 2.63
- 5: C1-S2-C5-C6 -68°; C9-C11-C12-O13 9°; C11-C12-O14-H21 -2°; hydrogen bond O14-H···O4 1.93 Å, 2.89

**Nc1ccoc1C(=O)O[C@@H]1C[C@@H]2[C@@H]1SC[C@]2(N)Cl**

- 1: H19-N1-C2-C3 31°; O5-C6-C7-O8 -179°; C6-C7-O9-C10 -176°; C7-O9-C10-C11 171°; C15-C16-N17-H30 -60°; hydrogen bond N1-H···O8 2.20 Å, 0.00
- 2: H19-N1-C2-C3 -29°; O5-C6-C7-O8 -1°; C6-C7-O9-C10 -179°; C7-O9-C10-C11 -82°; C15-C16-N17-H30 179°, 1.05
- 3: H19-N1-C2-C3 32°; O5-C6-C7-O8 -179°; C6-C7-O9-C10 180°; C7-O9-C10-C11 -81°; C15-C16-N17-H30 -60°; hydrogen bond N1-H···O8 2.21 Å, 1.34
- 4: H19-N1-C2-C3 168°; O5-C6-C7-O8 3°; C6-C7-O9-C10 -178°; C7-O9-C10-C11 -80°; C15-C16-N17-H30 180°, 1.35
- 5: H19-N1-C2-C3 -167°; O5-C6-C7-O8 1°; C6-C7-O9-C10 -176°; C7-O9-C10-C11 172°; C15-C16-N17-H30 -179°, 2.32

**Nc1ccoc1C(=O)O[C@@H]1C[C@H]2[C@@H]1SC[C@]2(N)Cl**

- 1: H19-N1-C2-C3 32°; O5-C6-C7-O8 -179°; C6-C7-O9-C10 -176°; C7-O9-C10-C11 168°; C15-C16-N17-H30 -179°; hydrogen bond N1-H···O8 2.20 Å, 0.00
- 2: H19-N1-C2-C3 -168°; O5-C6-C7-O8 -5°; C6-C7-O9-C10 176°; C7-O9-C10-C11 -85°; C15-C16-N17-H30 180°, 1.15
- 3: H19-N1-C2-C3 168°; O5-C6-C7-O8 -179°; C6-C7-O9-C10 180°; C7-O9-C10-C11 -74°; C15-C16-N17-H30 -179°; hydrogen bond N1-H···O8 2.20 Å, 1.77
- 4: H19-N1-C2-C3 -168°; O5-C6-C7-O8 179°; C6-C7-O9-C10 179°; C7-O9-C10-C11 -74°; C15-C16-N17-H30 -179°; hydrogen bond N1-H···O8 2.21 Å, 1.78

**O=C(Nc1ccccc1)[C@@]1(OC(F)(F)F)C[C@@H](OC(F)(F)F)CN1**

- 1: O1-C2-N3-C4 -1°; C2-N3-C4-C5 180°; O1-C2-C10-O11 152°; C2-C10-O11-C12 -83°; C10-O11-C12-F13 39°, 0.00
- 2: O1-C2-N3-C4 0°; C2-N3-C4-C5 -178°; O1-C2-C10-O11 151°; C2-C10-O11-C12 -81°; C10-O11-C12-F13 159°; hydrogen bond N24-H···O1 2.14 Å, 0.47
- 3: O1-C2-N3-C4 -1°; C2-N3-C4-C5 5°; O1-C2-C10-O11 152°; C2-C10-O11-C12 -81°; C10-O11-C12-F13 159°; hydrogen bond N24-H···O1 2.15 Å, 0.49
- 4: O1-C2-N3-C4 -1°; C2-N3-C4-C5 2°; O1-C2-C10-O11 158°; C2-C10-O11-C12 -160°; C10-O11-C12-F13 -163°, 1.88
- 5: O1-C2-N3-C4 -3°; C2-N3-C4-C5 -179°; O1-C2-C10-O11 -15°; C2-C10-O11-C12 82°; C10-O11-C12-F13 98°, 3.95